Bonds broken and formed, computed (gas phase, 298.15 K, bond dissociation enthalpies in kJ/mol, ±2 kJ/mol)

C#CCC=NC(=O)CC(=O)O + OO (hydrogen peroxide) → O=C(O)CC(=O)N=CO + C#CCO (hydroxymethylacetylene)
Broken: C-C in C#CCC=NC(=O)CC(=O)O 342, O-O in OO (hydrogen peroxide) 210
Formed: C-O in O=C(O)CC(=O)N=CO 479, C-O in C#CCO (hydroxymethylacetylene) 337
ΔH = 552 - 816 = -264 kJ/mol